Computed electron affinities of radicals (isolated molecules, 298.15 K, from a machine-learned potential, ±2 kJ/mol)

| radical | anion | electron affinity (kJ/mol) |
| --- | --- | --- |
| FC(F)CC1=NN=N[N]1 | FC(F)Cc1nnn[n-]1 | 416.9 |